Proton affinities, calculated (gas phase, 298.15 K, ±0.5 kcal/mol)

**NCCNc1cccc(O)c1**

ion formed: atom | proton affinity (kcal/mol)
NCC[NH2+]c1cccc(O)c1: N | 227.5
[NH3+]CCNc1cccc(O)c1: N | 224.1
NCCNc1cccc([OH2+])c1: O | 186.6

**NCCNc1ccccc1**

NCC[NH2+]c1ccccc1: N | 227.5
[NH3+]CCNc1ccccc1: N | 223.8